Calculated vibrations (gas phase, harmonic)

CC/C=C/[C@H](C=O)c1ccc(C(F)(F)F)cc1, C13H13F3O

Frequencies (harmonic, cm-1): 6, 25, 31, 50, 64, 82, 101, 130, 163, 192, 226, 251, 263, 292, 339, 388, 395, 409, 424, 430, 465, 527, 584, 603, 613, 645, 668, 757, 766, 792, 814, 852, 858, 863, 920, 977, 984, 994, 1003, 1030, 1038, 1051, 1091, 1098, 1120, 1129, 1166, 1178, 1204, 1206, 1216, 1255, 1283, 1289, 1328, 1337, 1339, 1356, 1359, 1374, 1411, 1415, 1449, 1490, 1507, 1513, 1556, 1629, 1667, 1714, 1780, 2924, 3034, 3040, 3061, 3078, 3116, 3122, 3129, 3140, 3183, 3186, 3207, 3215
Zero-point energy: 145.8 kcal/mol
Entropy at 298.15 K (vibrations below 60 cm^-1 counted as 60): 552.9 J/(mol K)
Rotational constants (GHz): 0.893, 0.188, 0.168

O[C@H]1CCC[C@]23S[C@@H]2CCO[C@@H]3CS1, C10H16O2S2

Frequencies (harmonic, cm-1): 64, 117, 142, 172, 195, 222, 234, 251, 279, 300, 333, 354, 380, 403, 406, 448, 484, 500, 530, 550, 614, 659, 681, 727, 747, 788, 804, 856, 873, 892, 931, 947, 962, 992, 1021, 1047, 1054, 1068, 1095, 1112, 1122, 1135, 1174, 1189, 1195, 1225, 1254, 1272, 1280, 1289, 1297, 1305, 1324, 1326, 1340, 1356, 1382, 1389, 1397, 1412, 1419, 1435, 1454, 1482, 1492, 1499, 1500, 1508, 2994, 3006, 3012, 3031, 3045, 3056, 3064, 3075, 3078, 3088, 3089, 3115, 3117, 3123, 3151, 3820
Zero-point energy: 159.5 kcal/mol
Entropy at 298.15 K (vibrations below 60 cm^-1 counted as 60): 461.8 J/(mol K)
Rotational constants (GHz): 0.921, 0.453, 0.362

C=CC/C(COC)=N/O, C6H11NO2

Frequencies (harmonic, cm-1): 60, 69, 77, 101, 155, 184, 234, 278, 334, 369, 407, 419, 490, 531, 574, 702, 845, 907, 937, 946, 975, 1021, 1027, 1037, 1126, 1168, 1189, 1236, 1241, 1263, 1295, 1314, 1328, 1392, 1411, 1455, 1472, 1480, 1500, 1500, 1520, 1691, 1713, 2990, 3000, 3030, 3052, 3057, 3116, 3144, 3145, 3175, 3237, 3850
Zero-point energy: 105.5 kcal/mol
Entropy at 298.15 K (vibrations below 60 cm^-1 counted as 60): 427.1 J/(mol K)
Rotational constants (GHz): 1.562, 1.319, 0.780